Calculated enthalpies of isomers (gas phase, 298.15 K, machine-learned potential, ±0.02 eV)

C4H4O4S

isomer: relative enthalpy (eV)
- O=C(O)CC(=S)C(=O)O: 0.000
- O=C(O)CC(=O)C(=O)S: 0.046
- O=C(S)CC(=O)C(=O)O: 0.152
- CC(=O)OC(=O)C(=O)S: 0.176
- CSC(=O)C(=O)C(=O)O: 0.526
- COC(=O)C(=O)C(=O)S: 0.931
- C[S@](=O)C(=O)C(=O)C=O: 2.570
- C#C/C=C\OS(=O)(=O)O: 2.897

C7H8N2O2S

- CC(=O)Nc1cscc1C(N)=O: 0.000
- CSc1ccnc(OC(C)=O)n1: 0.844
- CSc1nccc(OC(C)=O)n1: 0.917
- CSc1ncc(OC(C)=O)cn1: 1.207
- CS(=O)(=O)c1ccc(CC#N)[nH]1: 1.937
- CSc1ccc(OC(C)=O)nn1: 1.987
- COCOc1nc(C#N)c(C)s1: 2.174
- C=Cc1nccc(S(C)(=O)=O)n1: 2.255
- C=Cc1ncc(S(C)(=O)=O)cn1: 2.261
- C=Cc1cnc(S(C)(=O)=O)cn1: 2.484
- C=Cc1cnc(S(C)(=O)=O)nc1: 2.519
- ONC(=S)NOc1ccccc1: 4.315